Reaction thermochemistry (computed, isolated molecules, 298.15 K, from a machine-learned potential, ±0.03 eV)

reaction                                   type                                heat of reaction (eV)
COCOCNC(C)=O + ClCl ⇌ CC(=O)NCOCOCCl + Cl  chlorination of a saturated carbon  -1.260
COCOCNC(C)=O + C ⇌ CC + COCOCNC=O          exchange of groups with methane     0.453